Bond dissociation enthalpies of COC(=O)CC(=O)CC(C)(C)C (calculated, isolated molecules, 298.15 K, ±2 kJ/mol):

bond: radicals formed, bond dissociation enthalpy (kJ/mol)
- C-O: [CH3] + CC(C)(C)CC(=O)CC([O])=O, 370.7
- C-O: C[O] + CC(C)(C)CC(=O)C[C]=O, 417.7
- C-C: CO[C]=O + [CH2]C(=O)CC(C)(C)C, 359.6
- C-C: [CH2]C(=O)OC + CC(C)(C)C[C]=O, 322.7
- C-C: COC(=O)C[C]=O + [CH2]C(C)(C)C, 353.2
- C-C: [CH2]C(=O)CC(=O)OC + C[C](C)C, 335.7
- C-C: COC(=O)CC(=O)C[C](C)C + [CH3], 359.8
- C-H: [CH2]OC(=O)CC(=O)CC(C)(C)C + [H], 417.2
- C-H: COC(=O)[CH]C(=O)CC(C)(C)C + [H], 385.7
- C-H: COC(=O)CC(=O)[CH]C(C)(C)C + [H], 385.1
- C-H: [CH2]C(C)(C)CC(=O)CC(=O)OC + [H], 427.1